Reaction enthalpies from bond strengths, computed (isolated molecules, 298.15 K, bond dissociation enthalpies in kJ/mol, from a machine-learned potential, ±2 kJ/mol)

C#CCC(=O)CC=O + ClCl -> Cl + C#CC(Cl)C(=O)CC=O
Broken: H-C in C#CCC(=O)CC=O 354.6, Cl-Cl in ClCl 242.0
Formed: H-Cl in Cl 431.1, C-Cl in C#CC(Cl)C(=O)CC=O 262.8
ΔH = 596.6 - 693.9 = -97.3 kJ/mol